## Geometry and vibrations of N#Cc1ncc(Br)n1/C=N/[C@H]1CCOC1, C9H9BrN4O, computed (isolated molecules, Å, at the energy minimum)

Vibrational wavenumbers, cm⁻¹: 20, 25, 57, 60, 79, 120, 141, 188, 226, 246, 282, 307, 351, 359, 461, 483, 502, 572, 630, 634, 671, 708, 734, 807, 853, 886, 911, 940, 950, 954, 974, 1006, 1025, 1090, 1131, 1151, 1160, 1208, 1229, 1246, 1270, 1285, 1298, 1327, 1335, 1366, 1378, 1404, 1423, 1437, 1472, 1482, 1516, 1530, 1541, 1733, 2291, 3017, 3032, 3036, 3072, 3101, 3105, 3129, 3136, 3278
Zero-point energy: 112.0 kcal/mol
Entropy at 298.15 K (vibrations below 60 cm^-1 counted as 60): 506.5 J/(mol K)
Rotational constants (GHz): 0.759, 0.252, 0.197

24
N#Cc1ncc(Br)n1/C=N/[C@H]1CCOC1
H 0.099 -0.765 3.365
Br 2.747 2.742 -2.187
H -0.982 0.168 2.304
C -0.361 -0.722 2.378
N 0.278 1.474 -1.543
C -2.064 0.683 -1.420
H 0.234 3.390 -4.174
H 1.744 1.242 -0.058
H -1.764 -1.901 1.230
C 0.725 -0.754 1.298
C -1.104 -2.015 2.095
N 0.188 -0.155 0.089
C 0.951 2.327 -2.392
C 0.929 -2.266 1.069
H 1.649 -0.259 1.615
C 0.060 2.729 -3.344
C -1.008 1.415 -2.037
N -2.964 0.128 -0.949
C 0.806 0.817 -0.412
N -1.162 2.157 -3.108
H 1.905 -2.603 1.417
H 0.829 -2.490 0.005
O -0.064 -2.947 1.820
H -1.673 -2.394 2.939